# Enthalpies of isomers (calculated, gas phase, 298.15 K)

## C15H15F (±3 kJ/mol)

{"isomer": "C=C(C)[C@H]1C=C[C@@H](c2ccc(F)cc2)C=C1", "delta_h_relative_to_the_lowest_isomer_listed_kj_per_mol": 0.0}
{"isomer": "CC#C[C@@H]1CCC=C[C@H]1c1ccc(F)cc1", "delta_h_relative_to_the_lowest_isomer_listed_kj_per_mol": 50.0}
{"isomer": "CC#C[C@@H]1C=CCC[C@H]1c1ccc(F)cc1", "delta_h_relative_to_the_lowest_isomer_listed_kj_per_mol": 54.9}

## C7H14S (±1.5 kJ/mol)

{"isomer": "C[C@H]1CC[C@H](S)CC1", "delta_h_relative_to_the_lowest_isomer_listed_kj_per_mol": 0.0}
{"isomer": "CC[C@@H]1CC[C@H](S)C1", "delta_h_relative_to_the_lowest_isomer_listed_kj_per_mol": 29.8}
{"isomer": "SC1CCCCCC1", "delta_h_relative_to_the_lowest_isomer_listed_kj_per_mol": 38.1}
{"isomer": "C=CC[C@@H](C)CSC", "delta_h_relative_to_the_lowest_isomer_listed_kj_per_mol": 99.8}
{"isomer": "C=CCCCCCS", "delta_h_relative_to_the_lowest_isomer_listed_kj_per_mol": 100.5}

## C6H9NO2 (±1.7 kJ/mol)

{"isomer": "NC/C=C/C(=O)CC=O", "delta_h_relative_to_the_lowest_isomer_listed_kj_per_mol": 0.0}
{"isomer": "COC(=O)CC#CCN", "delta_h_relative_to_the_lowest_isomer_listed_kj_per_mol": 60.8}
{"isomer": "COCC#CCC(N)=O", "delta_h_relative_to_the_lowest_isomer_listed_kj_per_mol": 61.6}
{"isomer": "CCCC#CC[N+](=O)[O-]", "delta_h_relative_to_the_lowest_isomer_listed_kj_per_mol": 314.9}

## C15H26N4O2S (±1.3 kJ/mol)

{"isomer": "CN(C)[C@@H]1C[C@@H]1C[C@]12CCC[C@H]1[C@@](/C=N\\O)(/C=N/O)NCS2", "delta_h_relative_to_the_lowest_isomer_listed_kj_per_mol": 0.0}
{"isomer": "CN(C)[C@@H]1C[C@@H]1C[C@@]12CCC[C@H]1[C@@](/C=N\\O)(/C=N/O)NCS2", "delta_h_relative_to_the_lowest_isomer_listed_kj_per_mol": 17.6}
{"isomer": "CN(C)[C@@H]1C[C@@H]1C[C@]12CCC[C@@H]1[C@@](/C=N\\O)(/C=N/O)NCS2", "delta_h_relative_to_the_lowest_isomer_listed_kj_per_mol": 20.6}
{"isomer": "CN(C)[C@@H]1C[C@@H]1C[C@@]12CCC[C@H]1C(/C=N\\O)(/C=N\\O)NCS2", "delta_h_relative_to_the_lowest_isomer_listed_kj_per_mol": 25.4}

## C8H11NO2 (±0.9 kJ/mol)

{"isomer": "C#C/C=C/N(C)CC(=O)OC", "delta_h_relative_to_the_lowest_isomer_listed_kj_per_mol": 0.0}
{"isomer": "C#C/C=C\\N(C)CC(=O)OC", "delta_h_relative_to_the_lowest_isomer_listed_kj_per_mol": 0.7}

## C6H6N2O3 (±2 kJ/mol)

{"isomer": "CC(=O)c1cc(C(N)=O)on1", "delta_h_relative_to_the_lowest_isomer_listed_kj_per_mol": 0.0}
{"isomer": "Nc1c(O)cccc1[N+](=O)[O-]", "delta_h_relative_to_the_lowest_isomer_listed_kj_per_mol": 146.7}
{"isomer": "O=[N+]([O-])c1cc(C2CC2)no1", "delta_h_relative_to_the_lowest_isomer_listed_kj_per_mol": 428.5}

## C8H19NSi (±1.9 kJ/mol)

{"isomer": "C[Si](C)(C)C1CCNCC1", "delta_h_relative_to_the_lowest_isomer_listed_kj_per_mol": 0.0}
{"isomer": "C[Si](C)(C)[C@@H]1CCCNC1", "delta_h_relative_to_the_lowest_isomer_listed_kj_per_mol": 2.8}
{"isomer": "CC/C(C[Si](C)(C)C)=N/C", "delta_h_relative_to_the_lowest_isomer_listed_kj_per_mol": 21.1}
{"isomer": "C=C[C@@H](CN)C[Si](C)(C)C", "delta_h_relative_to_the_lowest_isomer_listed_kj_per_mol": 49.9}

## C5H9BrO2 (±1.5 kJ/mol)

{"isomer": "CCC[C@@H](Br)C(=O)O", "delta_h_relative_to_the_lowest_isomer_listed_kj_per_mol": 0.0}
{"isomer": "CC[C@@H](Br)C(=O)OC", "delta_h_relative_to_the_lowest_isomer_listed_kj_per_mol": 39.2}
{"isomer": "CO[C@@H](Br)CCC=O", "delta_h_relative_to_the_lowest_isomer_listed_kj_per_mol": 116.6}